Enthalpies of homolysis of Cc1nc(SCC=O)cnc1NO, computed (gas phase, 298.15 K, ±0.6 kcal/mol)

bond	radicals formed	enthalpy of homolysis (kcal/mol)
N-O	Cc1nc(SCC=O)cnc1[NH] + [OH]	48.0
C-S	Cc1nc([S])cnc1NO + [CH2]C=O	61.2
N-H	Cc1nc(SCC=O)cnc1[N]O + [H]	73.3
O-H	Cc1nc(SCC=O)cnc1N[O] + [H]	73.8
C-C	[CH2]Sc1cnc(NO)c(C)n1 + [CH]=O	76.7
C-N	Cc1[c]ncc(SCC=O)n1 + [NH]O	83.5
C-H	Cc1nc(S[CH]C=O)cnc1NO + [H]	84.2
C-S	Cc1n[c]cnc1NO + O=CC[S]	86.5
C-H	[CH2]c1nc(SCC=O)cnc1NO + [H]	88.4
C-H	Cc1nc(SC[C]=O)cnc1NO + [H]	89.3
C-C	[CH3] + O=CCSc1cnc(NO)[c]n1	101.7
C-H	Cc1nc(SCC=O)[c]nc1NO + [H]	109.6